Bond lengths and angles (computed, gas phase, atoms numbered as in the SMILES, hydrogens last)

C=C[C@H](CC#N)S/C=C/CC

bond	length (Å)
C1=C2	1.332
C2-C3	1.497
C3-C4	1.529
C4-C5	1.464
C5#N6	1.156
C3-S7	1.829
S7-C8	1.756
C8=C9	1.336
C9-C10	1.499
C10-C11	1.520
C1-H12	1.081
C1-H13	1.080
C2-H14	1.083
C3-H15	1.092
C4-H16	1.089
C4-H17	1.090
C8-H18	1.083
C9-H19	1.085
C10-H20	1.093
C10-H21	1.093
C11-H22	1.090
C11-H23	1.089
C11-H24	1.088

angle	value (degrees)
C1-C2-C3	125.9
C2-C3-C4	115.4
C2-C3-S7	110.2
C4-C3-S7	109.8
C3-C4-C5	112.7
C4-C5-N6	179.1
C3-S7-C8	100.2
S7-C8-C9	121.8
C8-C9-C10	125.0
C9-C10-C11	115.2

C=C[C@H](CC#N)S/C=C\CC

bond	length (Å)
C1=C2	1.332
C2-C3	1.497
C3-C4	1.530
C4-C5	1.464
C5#N6	1.156
C3-S7	1.827
S7-C8	1.755
C8=C9	1.338
C9-C10	1.495
C10-C11	1.526
C1-H12	1.081
C1-H13	1.080
C2-H14	1.083
C3-H15	1.092
C4-H16	1.090
C4-H17	1.089
C8-H18	1.083
C9-H19	1.086
C10-H20	1.091
C10-H21	1.093
C11-H22	1.089
C11-H23	1.089
C11-H24	1.090

angle	value (degrees)
C1-C2-C3	125.9
C2-C3-C4	115.4
C2-C3-S7	110.5
C4-C3-S7	109.9
C3-C4-C5	112.5
C4-C5-N6	179.2
C3-S7-C8	100.0
S7-C8-C9	123.9
C8-C9-C10	126.7
C9-C10-C11	111.6

C=C[C@H](CC#N)S/C=C\CC(C)=O

bond	length (Å)
C1=C2	1.333
C2-C3	1.497
C3-C4	1.529
C4-C5	1.461
C5#N6	1.156
C3-S7	1.833
S7-C8	1.764
C8=C9	1.336
C9-C10	1.492
C10-C11	1.521
C11-C12	1.502
C11=O13	1.213
C1-H14	1.081
C1-H15	1.080
C2-H16	1.083
C3-H17	1.092
C4-H18	1.092
C4-H19	1.091
C8-H20	1.082
C9-H21	1.084
C10-H22	1.092
C10-H23	1.093
C12-H24	1.091
C12-H25	1.090
C12-H26	1.085

angle	value (degrees)
C1-C2-C3	125.8
C2-C3-C4	113.4
C2-C3-S7	110.0
C4-C3-S7	111.9
C3-C4-C5	112.0
C4-C5-N6	179.0
C3-S7-C8	99.5
S7-C8-C9	123.6
C8-C9-C10	126.4
C9-C10-C11	112.1
C10-C11-C12	116.1
C10-C11-O13	121.4
C12-C11-O13	122.4

C=C[C@H](CC#N)S/C=C/Oc1ccccc1

bond	length (Å)
C1=C2	1.332
C2-C3	1.496
C3-C4	1.532
C4-C5	1.463
C5#N6	1.156
C3-S7	1.833
S7-C8	1.752
C8=C9	1.337
C9-O10	1.355
O10-C11	1.381
C11:C12	1.389
C12:C13	1.393
C13:C14	1.388
C14:C15	1.393
C15:C16	1.387
C16:C11	1.390
C1-H17	1.082
C1-H18	1.080
C2-H19	1.085
C3-H20	1.090
C4-H21	1.091
C4-H22	1.089
C8-H23	1.083
C9-H24	1.083
C12-H25	1.081
C13-H26	1.081
C14-H27	1.080
C15-H28	1.081
C16-H29	1.080

angle	value (degrees)
C1-C2-C3	123.4
C2-C3-C4	112.1
C2-C3-S7	106.1
C4-C3-S7	112.7
C3-C4-C5	113.4
C4-C5-N6	178.7
C3-S7-C8	102.3
S7-C8-C9	118.8
C8-C9-O10	121.0
C9-O10-C11	117.5
O10-C11-C12	122.8
O10-C11-C16	115.9
C12-C11-C16	121.3
C11-C12-C13	118.7

C=C[C@H](CC#N)S/C=C\Oc1ccccc1

bond	length (Å)
C1=C2	1.332
C2-C3	1.496
C3-C4	1.530
C4-C5	1.464
C5#N6	1.156
C3-S7	1.827
S7-C8	1.747
C8=C9	1.334
C9-O10	1.363
O10-C11	1.375
C11:C12	1.390
C12:C13	1.387
C13:C14	1.393
C14:C15	1.388
C15:C16	1.393
C16:C11	1.389
C1-H17	1.080
C1-H18	1.081
C2-H19	1.083
C3-H20	1.092
C4-H21	1.089
C4-H22	1.090
C8-H23	1.082
C9-H24	1.083
C12-H25	1.080
C13-H26	1.081
C14-H27	1.080
C15-H28	1.081
C16-H29	1.080

angle	value (degrees)
C1-C2-C3	125.9
C2-C3-C4	115.5
C2-C3-S7	110.5
C4-C3-S7	110.0
C3-C4-C5	112.6
C4-C5-N6	179.0
C3-S7-C8	99.5
S7-C8-C9	122.7
C8-C9-O10	121.1
C9-O10-C11	117.3
O10-C11-C12	116.3
O10-C11-C16	122.7
C12-C11-C16	121.0
C11-C12-C13	119.3

C=C[C@H](CC#N)S/C=C\[Si](C)(C)C

bond	length (Å)
C1=C2	1.333
C2-C3	1.497
C3-C4	1.529
C4-C5	1.461
C5#N6	1.156
C3-S7	1.827
S7-C8	1.757
C8=C9	1.342
C9-Si10	1.878
Si10-C11	1.868
Si10-C12	1.868
Si10-C13	1.864
C1-H14	1.080
C1-H15	1.081
C2-H16	1.083
C3-H17	1.092
C4-H18	1.091
C4-H19	1.091
C8-H20	1.086
C9-H21	1.088
C11-H22	1.091
C11-H23	1.090
C11-H24	1.092
C12-H25	1.091
C12-H26	1.091
C12-H27	1.091
C13-H28	1.091
C13-H29	1.090
C13-H30	1.092

angle	value (degrees)
C1-C2-C3	125.9
C2-C3-C4	113.7
C2-C3-S7	110.4
C4-C3-S7	111.8
C3-C4-C5	111.8
C4-C5-N6	178.9
C3-S7-C8	100.1
S7-C8-C9	123.3
C8-C9-Si10	128.1
C9-Si10-C11	110.7
C9-Si10-C12	106.2
C9-Si10-C13	110.0
C11-Si10-C12	109.3
C11-Si10-C13	110.6